Proton affinities, computed (isolated molecules, 298.15 K, ±0.02 eV):

CS(=O)(=O)OCC(=O)OCCc1ccccc1:

ion formed: atom | proton affinity (eV)
- CS(=O)(=O)OCC(=[OH+])OCCc1ccccc1: O | 8.895
- CS(=O)(=O)OCC(=O)[OH+]CCc1ccccc1: O | 8.287

CS(=O)CC(=O)OCBr:

- CS(=[OH+])CC(=O)OCBr: O | 9.149

CS(=O)CC(=O)OCC(F)(F)F:

- CS(=[OH+])CC(=O)OCC(F)(F)F: O | 9.108